## Conformers, computed (gas phase, atoms numbered as in the SMILES, hydrogens last, machine-learned potential, ±0.4 kJ/mol)

### FC(F)(F)Oc1nnc(CCS[C@H]2C[C@@H]3COC[C@H]3CCCS2)o1

{"conformer": "1", "shape": "F1-C2-O5-C6 -61°; C2-O5-C6-N7 1°; N8-C9-C10-C11 -27°; C9-C10-C11-S12 -87°; C10-C11-S12-C13 79°", "delta_e_kj_per_mol": 0.0}
{"conformer": "2", "shape": "F1-C2-O5-C6 62°; C2-O5-C6-N7 -4°; N8-C9-C10-C11 -116°; C9-C10-C11-S12 44°; C10-C11-S12-C13 52°", "delta_e_kj_per_mol": 3.9}
{"conformer": "3", "shape": "F1-C2-O5-C6 -168°; C2-O5-C6-N7 133°; N8-C9-C10-C11 -117°; C9-C10-C11-S12 93°; C10-C11-S12-C13 -62°", "delta_e_kj_per_mol": 6.7}
{"conformer": "4", "shape": "F1-C2-O5-C6 179°; C2-O5-C6-N7 2°; N8-C9-C10-C11 5°; C9-C10-C11-S12 -175°; C10-C11-S12-C13 -62°", "delta_e_kj_per_mol": 11.1}
{"conformer": "5", "shape": "F1-C2-O5-C6 180°; C2-O5-C6-N7 1°; N8-C9-C10-C11 3°; C9-C10-C11-S12 -177°; C10-C11-S12-C13 -172°", "delta_e_kj_per_mol": 18.4}

### FC(F)(F)Oc1nnc(CCS[C@H]2C[C@@H]3COC[C@@H]3CCCS2)o1

{"conformer": "1", "shape": "F1-C2-O5-C6 -180°; C2-O5-C6-N7 -3°; N8-C9-C10-C11 -119°; C9-C10-C11-S12 46°; C10-C11-S12-C13 58°", "delta_e_kj_per_mol": 0.0}
{"conformer": "2", "shape": "F1-C2-O5-C6 -61°; C2-O5-C6-N7 -1°; N8-C9-C10-C11 -116°; C9-C10-C11-S12 177°; C10-C11-S12-C13 100°", "delta_e_kj_per_mol": 0.0}
{"conformer": "3", "shape": "F1-C2-O5-C6 -63°; C2-O5-C6-N7 5°; N8-C9-C10-C11 118°; C9-C10-C11-S12 -48°; C10-C11-S12-C13 -51°", "delta_e_kj_per_mol": 6.3}
{"conformer": "4", "shape": "F1-C2-O5-C6 -62°; C2-O5-C6-N7 5°; N8-C9-C10-C11 -108°; C9-C10-C11-S12 180°; C10-C11-S12-C13 173°", "delta_e_kj_per_mol": 7.5}
{"conformer": "5", "shape": "F1-C2-O5-C6 60°; C2-O5-C6-N7 6°; N8-C9-C10-C11 -111°; C9-C10-C11-S12 87°; C10-C11-S12-C13 -62°", "delta_e_kj_per_mol": 7.5}

### COC(=O)c1c[nH]c(C(=O)OC)n1

{"conformer": "1", "shape": "C1-O2-C3-O4 0°; O2-C3-C5-C6 -180°; N7-C8-C9-O10 0°; C8-C9-O11-C12 -180°", "delta_e_kj_per_mol": 0.0}
{"conformer": "2", "shape": "C1-O2-C3-O4 0°; O2-C3-C5-C6 0°; N7-C8-C9-O10 0°; C8-C9-O11-C12 180°", "delta_e_kj_per_mol": 3.5}
{"conformer": "3", "shape": "C1-O2-C3-O4 0°; O2-C3-C5-C6 -179°; N7-C8-C9-O10 -180°; C8-C9-O11-C12 180°", "delta_e_kj_per_mol": 8.6}
{"conformer": "4", "shape": "C1-O2-C3-O4 0°; O2-C3-C5-C6 0°; N7-C8-C9-O10 -180°; C8-C9-O11-C12 -180°", "delta_e_kj_per_mol": 13.0}

### O=CC/C=C/c1cccc(S)c1

{"conformer": "1", "shape": "O1-C2-C3-C4 -4°; C2-C3-C4-C5 -130°; C4-C5-C6-C7 160°; C9-C10-S11-H21 178°", "delta_e_kj_per_mol": 0.0}
{"conformer": "2", "shape": "O1-C2-C3-C4 -6°; C2-C3-C4-C5 -129°; C4-C5-C6-C7 -15°; C9-C10-S11-H21 -3°", "delta_e_kj_per_mol": 0.2}
{"conformer": "3", "shape": "O1-C2-C3-C4 5°; C2-C3-C4-C5 129°; C4-C5-C6-C7 15°; C9-C10-S11-H21 -180°", "delta_e_kj_per_mol": 0.5}
{"conformer": "4", "shape": "O1-C2-C3-C4 3°; C2-C3-C4-C5 130°; C4-C5-C6-C7 -5°; C9-C10-S11-H21 174°", "delta_e_kj_per_mol": 0.8}
{"conformer": "5", "shape": "O1-C2-C3-C4 -120°; C2-C3-C4-C5 -107°; C4-C5-C6-C7 12°; C9-C10-S11-H21 3°", "delta_e_kj_per_mol": 0.8}

### O=CC/C=C\c1cccc(S)c1

{"conformer": "1", "shape": "O1-C2-C3-C4 116°; C2-C3-C4-C5 -101°; C4-C5-C6-C7 -144°; C9-C10-S11-H21 173°", "delta_e_kj_per_mol": 0.0}
{"conformer": "2", "shape": "O1-C2-C3-C4 14°; C2-C3-C4-C5 -102°; C4-C5-C6-C7 -132°; C9-C10-S11-H21 -175°", "delta_e_kj_per_mol": 3.2}
{"conformer": "3", "shape": "O1-C2-C3-C4 -118°; C2-C3-C4-C5 101°; C4-C5-C6-C7 -36°; C9-C10-S11-H21 -11°", "delta_e_kj_per_mol": 3.8}
{"conformer": "4", "shape": "O1-C2-C3-C4 -116°; C2-C3-C4-C5 102°; C4-C5-C6-C7 -37°; C9-C10-S11-H21 -177°", "delta_e_kj_per_mol": 3.9}
{"conformer": "5", "shape": "O1-C2-C3-C4 -8°; C2-C3-C4-C5 105°; C4-C5-C6-C7 -48°; C9-C10-S11-H21 -179°", "delta_e_kj_per_mol": 5.0}

### N#Cc1ncc(CO)cn1

{"conformer": "1", "shape": "C5-C6-C7-O8 178°; C6-C7-O8-H14 178°", "delta_e_kj_per_mol": 0.0}
{"conformer": "2", "shape": "C5-C6-C7-O8 -45°; C6-C7-O8-H14 -66°", "delta_e_kj_per_mol": 0.0}